**Bond dissociation enthalpies of CC(=O)C(C)=S (computed, isolated molecules, 298.15 K, some bonds left out, ±0.4 kcal/mol)**

| bond | radicals formed | bond dissociation enthalpy (kcal/mol) |
| --- | --- | --- |
| C-C | acetyl radical, C[C]=O + C[C]=S | 75.8 |
| C-C | CC(=O)[C]=S + methyl radical, [CH3] | 82.1 |
| C-H | [CH2]C(=S)C(C)=O + hydrogen atom, [H] | 83.1 |
| C-H | [CH2]C(=O)C(C)=S + hydrogen atom, [H] | 95.5 |